Computed reaction energies (isolated molecules, 298.15 K, ±4 kJ/mol)

| reaction | type | reaction enthalpy (kJ/mol) |
| --- | --- | --- |
| CC(=O)CNC(=O)OCO + O = CC(=O)CN + O=C(O)OCO | hydrolysis of the C(=O)-N bond | 40 |
| CC(=O)CNC(=O)OCO + O = CC(O)(O)CNC(=O)OCO | hydration of the carbonyl group | -27 |
| CC(=O)CNC(=O)OCO + [H][H] = CC(O)CNC(=O)OCO | hydrogenation of the C=O bond | -61 |
| CC(=O)CNC(=O)OCO + ClCl = CC(=O)CNC(=O)OC(O)Cl + Cl | chlorination of a saturated carbon | -120 |
| COC(=O)c1c(S(N)(=O)=O)ccnc1C=NO + [H][H] = COC(=O)c1c(S(N)(=O)=O)ccnc1CNO | hydrogenation of the C=N bond | -56 |
| COC(=O)c1c(S(N)(=O)=O)ccnc1C=NO + O[N+](=O)[O-] = COC(=O)c1c(S(N)(=O)=O)cc([N+](=O)[O-])nc1C=NO + O | nitration of the aromatic ring with nitric acid | -103 |
| COC(=O)c1c(S(N)(=O)=O)ccnc1C=NO + ClCl = NS(=O)(=O)c1ccnc(C=NO)c1C(=O)OCCl + Cl | chlorination of a saturated carbon | -104 |
| COC(=O)c1c(S(N)(=O)=O)ccnc1C=NO + C = COC=O + Cc1c(S(N)(=O)=O)ccnc1C=NO | exchange of groups with methane | 37 |
| CN(C)c1cncc(N(C)C)c1 + ClCl = CN(C)c1cncc(N(C)CCl)c1 + Cl | chlorination of a saturated carbon | -140 |
| CN(C)c1cncc(N(C)C)c1 + ClCl = CN(C)c1cnc(Cl)c(N(C)C)c1 + Cl | chlorination of the aromatic ring | -123 |
| CN(C)c1cncc(N(C)C)c1 + O[N+](=O)[O-] = CN(C)c1cncc(N(C)C)c1[N+](=O)[O-] + O | nitration of the aromatic ring with nitric acid | -91 |
| CN(C)c1cncc(N(C)C)c1 + O[N+](=O)[O-] = CN(C)c1cnc([N+](=O)[O-])c(N(C)C)c1 + O | nitration of the aromatic ring with nitric acid | -110 |
| CSc1oc(Cc2ccccc2)cc1[N+](=O)[O-] + ClCl = O=[N+]([O-])c1cc(Cc2ccccc2)oc1SCCl + Cl | chlorination of a saturated carbon | -105 |
| CSc1oc(Cc2ccccc2)cc1[N+](=O)[O-] + C = CSc1oc(C)cc1[N+](=O)[O-] + Cc1ccccc1 | exchange of groups with methane | 10 |
| CSc1oc(Cc2ccccc2)cc1[N+](=O)[O-] + ClCl = CSc1oc(Cc2ccc(Cl)cc2)cc1[N+](=O)[O-] + Cl | chlorination of the aromatic ring | -122 |
| CSc1oc(Cc2ccccc2)cc1[N+](=O)[O-] + ClCl = CSc1oc(Cc2cccc(Cl)c2)cc1[N+](=O)[O-] + Cl | chlorination of the aromatic ring | -122 |
| NCc1cc(Cc2ccccc2)ccn1 + O[N+](=O)[O-] = NCc1nccc(Cc2ccccc2)c1[N+](=O)[O-] + O | nitration of the aromatic ring with nitric acid | -112 |
| NCc1cc(Cc2ccccc2)ccn1 + ClCl = NCc1cc(Cc2ccccc2)c(Cl)cn1 + Cl | chlorination of the aromatic ring | -124 |
| NCc1cc(Cc2ccccc2)ccn1 + ClCl = NCc1cc(Cc2ccccc2)cc(Cl)n1 + Cl | chlorination of the aromatic ring | -131 |
| NCc1cc(Cc2ccccc2)ccn1 + C = Cc1ccccc1 + Cc1ccnc(CN)c1 | exchange of groups with methane | 10 |
| C=CCC1COC(=O)C1Cc1ccccc1 + C = C=C + CCC1COC(=O)C1Cc1ccccc1 | exchange of groups with methane | 22 |
| C=CCC1COC(=O)C1Cc1ccccc1 + O = CC(O)CC1COC(=O)C1Cc1ccccc1 | addition of water to the C=C bond | -52 |
| C=CCC1COC(=O)C1Cc1ccccc1 + ClCl = C=CCC1COC(=O)C1Cc1cccc(Cl)c1 + Cl | chlorination of the aromatic ring | -122 |
| C=CCC1COC(=O)C1Cc1ccccc1 + O = O=C1OCC(CCCO)C1Cc1ccccc1 | addition of water to the C=C bond | -32 |
| CCOc1nc(C=O)ncc1N(OB(O)O)B(O)O + ClCl = O=Cc1ncc(N(OB(O)O)B(O)O)c(OCCCl)n1 + Cl | chlorination of a saturated carbon | -107 |
| CCOc1nc(C=O)ncc1N(OB(O)O)B(O)O + O = CCOc1nc(C(O)O)ncc1N(OB(O)O)B(O)O | hydration of the carbonyl group | -33 |
| CCOc1nc(C=O)ncc1N(OB(O)O)B(O)O + ClCl = CCOc1nc(C=O)nc(Cl)c1N(OB(O)O)B(O)O + Cl | chlorination of the aromatic ring | -112 |
| CCOc1nc(C=O)ncc1N(OB(O)O)B(O)O + [H][H] = CCOc1nc(CO)ncc1N(OB(O)O)B(O)O | hydrogenation of the C=O bond | -74 |
| C#CCCCCCN(C)C + ClCl = C#CC(Cl)CCCCN(C)C + Cl | chlorination of a saturated carbon | -114 |
| C#CCCCCCN(C)C + C = C#CCCCCC + CN(C)C | exchange of groups with methane | 15 |
| C#CCCCCCN(C)C + ClCl = C#CCCCCC(Cl)N(C)C + Cl | chlorination of a saturated carbon | -155 |
| C#CCCCCCN(C)C + C = C#CCCCC + CCN(C)C | exchange of groups with methane | 12 |
| CC(=O)c1cccc(NCN(C)C)c1 + O[N+](=O)[O-] = CC(=O)c1ccc([N+](=O)[O-])c(NCN(C)C)c1 + O | nitration of the aromatic ring with nitric acid | -134 |
| CC(=O)c1cccc(NCN(C)C)c1 + C#N = CN(C)CNc1cccc(C(C)(O)C#N)c1 | addition of hydrogen cyanide to the carbonyl group | -31 |
| CC(=O)c1cccc(NCN(C)C)c1 + ClCl = CN(C)CNc1cccc(C(=O)CCl)c1 + Cl | chlorination of a saturated carbon | -105 |
| CC(=O)c1cccc(NCN(C)C)c1 + ClCl = CC(=O)c1ccc(Cl)c(NCN(C)C)c1 + Cl | chlorination of the aromatic ring | -129 |
| O=C(O)C(C(=O)O)c1ccc(C(F)(F)F)cc1 + CN = CNC(=O)C(C(=O)O)c1ccc(C(F)(F)F)cc1 + O | condensation of the acid with methylamine | -44 |
| O=C(O)C(C(=O)O)c1ccc(C(F)(F)F)cc1 + C = CC(C(=O)O)c1ccc(C(F)(F)F)cc1 + O=CO | exchange of groups with methane | 18 |
| O=C(O)C(C(=O)O)c1ccc(C(F)(F)F)cc1 + ClCl = O=C(O)C(Cl)(C(=O)O)c1ccc(C(F)(F)F)cc1 + Cl | chlorination of a saturated carbon | -85 |
| O=C(O)C(C(=O)O)c1ccc(C(F)(F)F)cc1 + CO = COC(=O)C(C(=O)O)c1ccc(C(F)(F)F)cc1 + O | esterification with methanol | -23 |
| CCc1nc(C(=O)OC)cc(C(C)C)n1 + ClCl = CCc1nc(C(=O)OC)c(Cl)c(C(C)C)n1 + Cl | chlorination of the aromatic ring | -99 |
| CCc1nc(C(=O)OC)cc(C(C)C)n1 + ClCl = CCc1nc(C(=O)OC)cc(C(C)CCl)n1 + Cl | chlorination of a saturated carbon | -121 |
| CCc1nc(C(=O)OC)cc(C(C)C)n1 + O[N+](=O)[O-] = CCc1nc(C(=O)OC)c([N+](=O)[O-])c(C(C)C)n1 + O | nitration of the aromatic ring with nitric acid | -88 |
| CCc1nc(C(=O)OC)cc(C(C)C)n1 + C = CC + COC(=O)c1cc(C(C)C)nc(C)n1 | exchange of groups with methane | 11 |
| NC(C(=O)O)C1CC1 + C = CC(N)C1CC1 + O=CO | exchange of groups with methane | 33 |
| NC(C(=O)O)C1CC1 + ClCl = NC(Cl)(C(=O)O)C1CC1 + Cl | chlorination of a saturated carbon | -133 |
| NC(C(=O)O)C1CC1 + CO = COC(=O)C(N)C1CC1 + O | esterification with methanol | -20 |
| NC(C(=O)O)C1CC1 + CN = CNC(=O)C(N)C1CC1 + O | condensation of the acid with methylamine | -37 |